Isomers of C12H10N4O2S2, calculated (gas phase, 298.15 K, from a machine-learned potential, ±0.9 kcal/mol)

{"isomer": "Cc1cccc2c(NS(=O)(=O)c3csnn3)nccc12", "enthalpy_above_the_lowest_of_these_kcal_per_mol": 0.6}
{"isomer": "CS(=O)(=O)[C@H](C#N)c1nsc(/N=C/c2ccccc2)n1", "enthalpy_above_the_lowest_of_these_kcal_per_mol": 0.0}